Computed binding of pairs of molecules (gas phase, best geometry found, against the relaxed molecules far apart, from a machine-learned potential, ±0.4 kJ/mol)

pair: binding energy (kJ/mol) | closest contact
FC(F)F with O=c1cc[nH]c(=O)[nH]1: 22 | F···H 2.24 Å